Reaction thermochemistry (computed, gas phase, 298.15 K, from a machine-learned potential, ±3 kJ/mol)

reaction                                                                                                 type                                                               reaction enthalpy (kJ/mol)  ΔG (kJ/mol)
CC(=S)OC(Cl)Cc1ccccc1 + hydrogen chloride, Cl -> CC(=S)OCCc1ccccc1 + chlorine, ClCl                      reverse of the chlorination of a saturated carbon                  127                         123
CC(=S)OCCc1ccc([N+](=O)[O-])cc1 + water, O -> CC(=S)OCCc1ccccc1 + nitric acid, O[N+](=O)[O-]             reverse of the nitration of the aromatic ring with nitric acid     128                         121
NC1CCN(S)C1Cl + hydrogen chloride, Cl -> NC1CCN(S)C1 + chlorine, ClCl                                    reverse of the chlorination of a saturated carbon                  151                         149
NC1CC(Cl)N(S)C1 + hydrogen chloride, Cl -> NC1CCN(S)C1 + chlorine, ClCl                                  reverse of the chlorination of a saturated carbon                  140                         138
Nc1csc(C(N)Cl)c1 + hydrogen chloride, Cl -> NCc1cc(N)cs1 + chlorine, ClCl                                reverse of the chlorination of a saturated carbon                  144                         139
NCc1scc(N)c1[N+](=O)[O-] + water, O -> NCc1cc(N)cs1 + nitric acid, O[N+](=O)[O-]                         reverse of the nitration of the aromatic ring with nitric acid     132                         122
CC(=O)c1c(Cl)ccc(C#N)c1C(C)(C)C + hydrogen chloride, Cl -> CC(=O)c1cccc(C#N)c1C(C)(C)C + chlorine, ClCl  reverse of the chlorination of the aromatic ring                   116                         112
CC(=O)c1cccc(C#N)c1C(C)(C)CCl + hydrogen chloride, Cl -> CC(=O)c1cccc(C#N)c1C(C)(C)C + chlorine, ClCl    reverse of the chlorination of a saturated carbon                  124                         121
Cc1ccc(Cc2ccccc2[N+](=O)[O-])o1 + water, O -> Cc1ccc(Cc2ccccc2)o1 + nitric acid, O[N+](=O)[O-]           reverse of the nitration of the aromatic ring with nitric acid     119                         110
ClCc1ccc(Cc2ccccc2)o1 + hydrogen chloride, Cl -> Cc1ccc(Cc2ccccc2)o1 + chlorine, ClCl                    reverse of the chlorination of a saturated carbon                  110                         107
CCNC(=O)NCNC(=O)CCl + hydrogen chloride, Cl -> CCNC(=O)NCNC(C)=O + chlorine, ClCl                        reverse of the chlorination of a saturated carbon                  110                         104
CC(=O)NCNC(=O)NCCCl + hydrogen chloride, Cl -> CCNC(=O)NCNC(C)=O + chlorine, ClCl                        reverse of the chlorination of a saturated carbon                  117                         115
COC(O)C(C)CCC(C)(C)C -> CC(C=O)CCC(C)(C)C + methanol, CO                                                 reverse of the addition of methanol to the carbonyl group          47                          -6
CC(CCC(C)(C)C)C(O)O -> CC(C=O)CCC(C)(C)C + water, O                                                      reverse of the hydration of the carbonyl group                     27                          -21
NNC1(Cl)CCNC1 + hydrogen chloride, Cl -> NNC1CCNC1 + chlorine, ClCl                                      reverse of the chlorination of a saturated carbon                  156                         153
NNC1CNC(Cl)C1 + hydrogen chloride, Cl -> NNC1CCNC1 + chlorine, ClCl                                      reverse of the chlorination of a saturated carbon                  152                         149
NC1CC1(N)[N+](=O)[O-] + hydrogen bromide, Br -> NC1([N+](=O)[O-])CC1Br + ammonia, N                      reverse of the exchange of bromine for amino                       -7                          -10
CC(Br)C(N)[N+](=O)[O-] -> NC1([N+](=O)[O-])CC1Br + hydrogen, [H][H]                                      reverse of the opening of the three-membered ring with hydrogen    172                         139
CS(=O)N1CC1c1ccc(F)c(Cl)c1 + hydrogen chloride, Cl -> CS(=O)N1CC1c1ccc(F)cc1 + chlorine, ClCl            reverse of the chlorination of the aromatic ring                   111                         108
CS(=O)N1CC1c1ccc(F)cc1Cl + hydrogen chloride, Cl -> CS(=O)N1CC1c1ccc(F)cc1 + chlorine, ClCl              reverse of the chlorination of the aromatic ring                   118                         115
NCc1nc(CCCl)cs1 + hydrogen chloride, Cl -> CCc1csc(CN)n1 + chlorine, ClCl                                reverse of the chlorination of a saturated carbon                  121                         118
CCc1nc(CN)sc1Cl + hydrogen chloride, Cl -> CCc1csc(CN)n1 + chlorine, ClCl                                reverse of the chlorination of the aromatic ring                   105                         103
CN=CCS(=O)(=O)NCO + water, O -> O=CCS(=O)(=O)NCO + methylamine, CN                                       reverse of the imine formation with methylamine                    39                          32
N#CC(O)CS(=O)(=O)NCO -> O=CCS(=O)(=O)NCO + hydrogen cyanide, C#N                                         reverse of the addition of hydrogen cyanide to the carbonyl group  64                          14